# Computed vibrations (isolated molecules, harmonic)

## C=C(NO)N[C@@H]1NC(Cl)(Cl)[C@](C(=O)SC)(C(F)(F)F)C(F)(F)[C@@H]1S, C10H12Cl2F5N3O2S2

Frequencies (harmonic, cm-1): 30, 31, 49, 63, 86, 87, 97, 105, 124, 137, 140, 160, 172, 181, 190, 193, 197, 221, 234, 240, 265, 269, 276, 283, 300, 309, 312, 322, 332, 344, 370, 385, 406, 451, 488, 527, 541, 551, 565, 574, 578, 602, 626, 661, 680, 704, 715, 739, 743, 756, 774, 778, 813, 832, 849, 898, 930, 976, 982, 990, 1013, 1017, 1019, 1037, 1064, 1076, 1100, 1123, 1164, 1168, 1206, 1215, 1244, 1255, 1273, 1295, 1314, 1356, 1357, 1382, 1390, 1405, 1440, 1466, 1477, 1493, 1508, 1544, 1713, 1722, 2702, 3064, 3104, 3164, 3170, 3180, 3192, 3292, 3504, 3548, 3558, 3825
Zero-point energy: 624 kJ/mol
Entropy at 298.15 K (vibrations below 60 cm^-1 counted as 60): 699.3 J/(mol K)
Rotational constants (GHz): 0.295, 0.146, 0.133

## C=C(NO)N[C@@H]1NC(Cl)(Cl)[C@](C(=O)SC)(C(F)(F)F)C(F)(F)[C@H]1S, C10H12Cl2F5N3O2S2

Frequencies (harmonic, cm-1): 36, 40, 49, 54, 77, 83, 99, 117, 120, 140, 156, 166, 170, 183, 189, 192, 207, 227, 232, 246, 258, 261, 262, 292, 298, 300, 313, 321, 333, 356, 367, 387, 394, 465, 492, 520, 537, 545, 560, 565, 584, 596, 632, 672, 700, 706, 735, 747, 759, 767, 782, 800, 822, 837, 852, 885, 938, 980, 982, 982, 992, 1025, 1030, 1055, 1078, 1084, 1119, 1138, 1174, 1176, 1203, 1218, 1247, 1250, 1257, 1268, 1316, 1333, 1356, 1372, 1395, 1402, 1424, 1466, 1474, 1477, 1492, 1523, 1720, 1737, 2696, 3044, 3065, 3146, 3166, 3170, 3178, 3283, 3507, 3521, 3592, 3825
Zero-point energy: 624 kJ/mol
Entropy at 298.15 K (vibrations below 60 cm^-1 counted as 60): 697.7 J/(mol K)
Rotational constants (GHz): 0.303, 0.154, 0.145

## C=C(NO)c1cc(C)nnc1C(C)C, C10H15N3O

Frequencies (harmonic, cm-1): 39, 51, 56, 80, 91, 109, 177, 204, 214, 236, 255, 262, 296, 304, 325, 361, 374, 419, 464, 520, 555, 604, 640, 659, 712, 746, 760, 805, 824, 868, 910, 925, 935, 950, 979, 1004, 1021, 1048, 1066, 1084, 1124, 1133, 1142, 1181, 1230, 1251, 1302, 1345, 1371, 1391, 1396, 1402, 1414, 1424, 1439, 1448, 1486, 1490, 1493, 1496, 1499, 1508, 1522, 1572, 1636, 1705, 3034, 3038, 3046, 3077, 3110, 3112, 3112, 3122, 3133, 3156, 3178, 3182, 3279, 3502, 3821
Zero-point energy: 635 kJ/mol
Entropy at 298.15 K (vibrations below 60 cm^-1 counted as 60): 512.9 J/(mol K)
Rotational constants (GHz): 0.809, 0.572, 0.392